## Reaction thermochemistry, calculated (isolated molecules, 298.15 K, ±3 kJ/mol)

{"reaction": "CC(=O)C1CC([N+](=O)[O-])CCC1(O)O -> CC(=O)C1CC([N+](=O)[O-])CCC1=O + O", "type": "reverse of the hydration of the carbonyl group", "reaction_enthalpy_kj_per_mol": 45.0}
{"reaction": "COC(C)(O)C1CC(c2ccccc2)CCC1=O -> CC(=O)C1CC(c2ccccc2)CCC1=O + CO", "type": "reverse of the addition of methanol to the carbonyl group", "reaction_enthalpy_kj_per_mol": 42.6}
{"reaction": "CC(=O)C1CCC(=NO)C(Br)C1 + O -> CC(=O)C1CCC(=O)C(Br)C1 + NO", "type": "reverse of the oxime formation", "reaction_enthalpy_kj_per_mol": 50.8}
{"reaction": "CC(=O)C1CCC(=NO)C(C(N)=O)C1 + O -> CC(=O)C1CCC(=O)C(C(N)=O)C1 + NO", "type": "reverse of the oxime formation", "reaction_enthalpy_kj_per_mol": 46.3}
{"reaction": "CC(=O)C1CC(Cl)C(=O)C(C2CC2)C1 + Cl -> CC(=O)C1CCC(=O)C(C2CC2)C1 + ClCl", "type": "reverse of the chlorination of a saturated carbon", "reaction_enthalpy_kj_per_mol": 121.6}
{"reaction": "CC(=O)C1CCC(O)(O)C(C=O)C1 -> CC(=O)C1CCC(=O)C(C=O)C1 + O", "type": "reverse of the hydration of the carbonyl group", "reaction_enthalpy_kj_per_mol": 37.6}